**Calculated enthalpies of homolysis (gas phase, 298.15 K, some bonds left out, ±3 kJ/mol)**

CSC(C)(C)CCc1ccccc1

| bond | radicals formed | enthalpy of homolysis (kJ/mol) |
| --- | --- | --- |
| C-S | C[S] + C[C](C)CCc1ccccc1 | 294 |
| C-S | [CH3] + CC(C)([S])CCc1ccccc1 | 309 |
| C-C | [CH2]C(C)(C)SC + [CH2]c1ccccc1 | 319 |
| C-C | CS[C](C)CCc1ccccc1 + [CH3] | 342 |
| C-C | CS[C](C)C + [CH2]Cc1ccccc1 | 346 |
| C-H | CSC(C)(C)C[CH]c1ccccc1 + [H] | 368 |
| C-H | [CH2]SC(C)(C)CCc1ccccc1 + [H] | 390 |
| C-H | CSC(C)(C)[CH]Cc1ccccc1 + [H] | 406 |
| C-H | [CH2]C(C)(CCc1ccccc1)SC + [H] | 426 |
| C-C | [CH2]CC(C)(C)SC + [c]1ccccc1 | 429 |
| C-H | CSC(C)(C)CCc1[c]cccc1 + [H] | 470 |
| C-H | CSC(C)(C)CCc1c[c]ccc1 + [H] | 470 |
| C-H | CSC(C)(C)CCc1cc[c]cc1 + [H] | 472 |

C#CC1(C(=O)NC(C(N)=O)(c2ncncn2)N(C)C)CC(F)CS1

| bond | radicals formed | enthalpy of homolysis (kJ/mol) |
| --- | --- | --- |
| C-C | C#CC1(C(=O)N[C](c2ncncn2)N(C)C)CC(F)CS1 + N[C]=O | 268 |
| C-C | C#C[C]1CC(F)CS1 + CN(C)C(N[C]=O)(C(N)=O)c1ncncn1 | 290 |
| C-N | C#CC1(C([NH])=O)CC(F)CS1 + CN(C)[C](C(N)=O)c1ncncn1 | 321 |
| C-N | C#CC1(C(=O)NC([N]C)(C(N)=O)c2ncncn2)CC(F)CS1 + [CH3] | 333 |
| C-C | C#CC1(C(=O)N[C](C(N)=O)N(C)C)CC(F)CS1 + [c]1ncncn1 | 372 |
| C-H | C#CC1(C(=O)NC(C(N)=O)(c2ncncn2)N(C)C)CC(F)[CH]S1 + [H] | 390 |
| C-H | C#CC1(C(=O)NC(C(N)=O)(c2ncncn2)N([CH2])C)CC(F)CS1 + [H] | 397 |
| C-H | C#CC1(C(=O)NC(C(N)=O)(c2ncncn2)N(C)C)C[C](F)CS1 + [H] | 414 |
| C-N | C#CC1([C]=O)CC(F)CS1 + CN(C)C([NH])(C(N)=O)c1ncncn1 | 423 |
| C-H | C#CC1(C(=O)NC(C(N)=O)(c2ncncn2)N(C)C)[CH]C(F)CS1 + [H] | 427 |
| C-N | C#CC1(C(=O)NC([C]=O)(c2ncncn2)N(C)C)CC(F)CS1 + [NH2] | 443 |
| C-C | [C]#C + CN(C)C(NC(=O)[C]1CC(F)CS1)(C(N)=O)c1ncncn1 | 449 |
| C-H | C#CC1(C(=O)NC(C(N)=O)(c2n[c]ncn2)N(C)C)CC(F)CS1 + [H] | 453 |
| C-F | C#CC1(C(=O)NC(C(N)=O)(c2ncncn2)N(C)C)C[CH]CS1 + [F] | 468 |
| N-H | C#CC1(C(=O)[N]C(C(N)=O)(c2ncncn2)N(C)C)CC(F)CS1 + [H] | 472 |
| N-H | C#CC1(C(=O)NC(C([NH])=O)(c2ncncn2)N(C)C)CC(F)CS1 + [H] | 490 |
| C-H | [C]#CC1(C(=O)NC(C(N)=O)(c2ncncn2)N(C)C)CC(F)CS1 + [H] | 559 |